Acidities (computed, isolated molecules, 298.15 K, ±1.8 kJ/mol)

CC(=O)c1cn[nH]n1

| ion formed | atom | deprotonation enthalpy (kJ/mol) |
| --- | --- | --- |
| CC(=O)c1cn[n-]n1 | N | 1392.4 |
| [CH2-]C(=O)c1cn[nH]n1 | C | 1511.6 |

CC(N)C(=O)O (alanine)

| ion formed | atom | deprotonation enthalpy (kJ/mol) |
| --- | --- | --- |
| CC(N)C(=O)[O-] | O | 1430.1 |
| C[C-](N)C(=O)O | C | 1549.6 |

COCC=C=CN

| ion formed | atom | deprotonation enthalpy (kJ/mol) |
| --- | --- | --- |
| COCC=C=C[NH-] | N | 1518.6 |